# Computed proton affinities of CC(C)C(O)C(=O)CC#N (gas phase, 298.15 K, from a machine-learned potential, ±0.5 kcal/mol)

ion formed,atom,proton affinity (kcal/mol)
CC(C)C(O)C(=O)CC#[NH+],N,192.4
CC(C)C(O)C(=[OH+])CC#N,O,192.1
CC(C)C([OH2+])C(=O)CC#N,O,188.4